Reaction energies (computed, gas phase, 298.15 K, ±0.019 to 0.04 eV):

| reaction | ΔH (eV) | ΔG (eV) | log10 K |
| --- | --- | --- | --- |
| CC(=C=O)CCl + methane (C) → ethane (CC) + O=C=CCCl | 0.174 | 0.144 | -2.4 |
| CC(=C=O)CCl + water (O) → CC(=C=O)CO + hydrogen chloride (Cl) | 0.229 | 0.251 | -4.2 |
| CC(=C=O)CCl + methane (C) → CC(C)=C=O + chloromethane (CCl) | 0.187 | 0.151 | -2.5 |
| CC(=C=O)CCl + chlorine (ClCl) → O=C=C(CCl)CCl + hydrogen chloride (Cl) | -1.206 | -1.164 | 19.7 |
| CC(=C=O)CF + methane (C) → ethane (CC) + O=C=CCF | 0.141 | 0.119 | -2.0 |
| CC(=C=O)CF + chlorine (ClCl) → CC(=C=O)C(F)Cl + hydrogen chloride (Cl) | -1.296 | -1.270 | 21.5 |
| CC(=C=O)CF + chlorine (ClCl) → O=C=C(CF)CCl + hydrogen chloride (Cl) | -1.203 | -1.184 | 20.0 |
| CC(=C=O)CO → CC(=C=O)C=O + hydrogen ([H][H]) | 0.436 | 0.067 | -1.1 |
| CC(=C=O)CO + methane (C) → ethane (CC) + O=C=CCO | 0.143 | 0.120 | -2.0 |
| CC(=C=O)CO + chlorine (ClCl) → O=C=C(CO)CCl + hydrogen chloride (Cl) | -1.215 | -1.194 | 20.2 |
| CC(=C=O)CO + chlorine (ClCl) → CC(=C=O)C(O)Cl + hydrogen chloride (Cl) | -1.416 | -1.390 | 23.5 |
| CC(=C=O)C[SiH3] + methane (C) → CC=C=O + CC[SiH3] | 0.138 | 0.057 | -1.0 |
| CC(=C=O)C[SiH3] + chlorine (ClCl) → O=C=C(C[SiH3])CCl + hydrogen chloride (Cl) | -1.238 | -1.210 | 20.5 |
| CC(=C=O)C[SiH3] + chlorine (ClCl) → CC(=C=O)C([SiH3])Cl + hydrogen chloride (Cl) | -1.233 | -1.202 | 20.3 |
| CC(=C=O)C[SiH3] + methane (C) → ethane (CC) + O=C=CC[SiH3] | 0.130 | 0.102 | -1.7 |
| CC(=C=O)C[Si](C)(C)C + chlorine (ClCl) → C[Si](C)(C)CC(=C=O)CCl + hydrogen chloride (Cl) | -1.233 | -1.198 | 20.2 |
| CC(=C=O)C[Si](C)(C)C + methane (C) → CC=C=O + CC[Si](C)(C)C | 0.192 | 0.083 | -1.4 |
| CC(=C=O)C[Si](C)(C)C + chlorine (ClCl) → CC(=C=O)C(Cl)[Si](C)(C)C + hydrogen chloride (Cl) | -1.301 | -1.271 | 21.5 |
| CC(=C=O)Cc1ccc([N+](=O)[O-])cc1 + nitric acid (O[N+](=O)[O-]) → CC(=C=O)Cc1ccc([N+](=O)[O-])c([N+](=O)[O-])c1 + water (O) | -0.831 | -0.756 | 12.8 |
| CC(=C=O)Cc1ccc([N+](=O)[O-])cc1 + chlorine (ClCl) → CC(=C=O)Cc1ccc([N+](=O)[O-])cc1Cl + hydrogen chloride (Cl) | -1.233 | -1.192 | 20.2 |
| CC(=C=O)Cc1ccc([N+](=O)[O-])cc1 + methane (C) → ethane (CC) + O=C=CCc1ccc([N+](=O)[O-])cc1 | 0.170 | 0.137 | -2.3 |
| CC(=C=O)Cc1ccc([N+](=O)[O-])cc1 + 3 hydrogen ([H][H]) → CC(=C=O)Cc1ccc(N)cc1 + 2 water (O) | -4.726 | -4.592 | 77.6 |
| CC(=C=O)P(C)C + methane (C) → ethane (CC) + CP(C)C=C=O | 0.080 | 0.060 | -1.0 |
| CC(=C=O)P(C)C + chlorine (ClCl) → CC(=C=O)P(C)CCl + hydrogen chloride (Cl) | -1.133 | -1.103 | 18.6 |
| CC(=C=O)P(C)C + chlorine (ClCl) → CP(C)C(=C=O)CCl + hydrogen chloride (Cl) | -1.254 | -1.221 | 20.6 |
| CC(=C=O)[N+](=O)[O-] + chlorine (ClCl) → O=C=C(CCl)[N+](=O)[O-] + hydrogen chloride (Cl) | -1.071 | -1.053 | 17.8 |
| CC(=C=O)[N+](=O)[O-] + 3 hydrogen ([H][H]) → CC(N)=C=O + 2 water (O) | -4.414 | -4.300 | 72.7 |
| CC(=C=O)[N+](=O)[O-] + methane (C) → ethane (CC) + O=C=C[N+](=O)[O-] | 0.293 | 0.265 | -4.5 |